Bonds broken and formed, calculated (isolated molecules, 298.15 K, bond dissociation enthalpies in kJ/mol, ±2 kJ/mol):

C=C(C)CC(OC)(OC)c1ccc(N)cc1 + [H][H] → N + C=C(C)CC(OC)(OC)c1ccccc1
Broken: N-C in C=C(C)CC(OC)(OC)c1ccc(N)cc1 436.3, H-H in [H][H] 435.4
Formed: N-H in N 448.6, C-H in C=C(C)CC(OC)(OC)c1ccccc1 472.1
ΔH = 871.7 - 920.7 = -49.0 kJ/mol

C=CC(C)(OC)OC + Cl → C=CC(C)(Cl)OC + CO
Broken: C-O in C=CC(C)(OC)OC 317.3, Cl-H in Cl 431.1
Formed: C-Cl in C=CC(C)(Cl)OC 295.4, O-H in CO 438.1
ΔH = 748.4 - 733.5 = 14.9 kJ/mol

C=CCC(C=C)(OC)OC + S → C=CCC(S)(OC)OC + C=C
Broken: C-C in C=CCC(C=C)(OC)OC 406.4, S-H in S 380.5
Formed: C-S in C=CCC(S)(OC)OC 299.1, C-H in C=C 462.1
ΔH = 786.9 - 761.2 = 25.7 kJ/mol

C=CCC(OC)(OC)OC(F)(F)F + ClCl → Cl + C=CCC(OC)(OCCl)OC(F)(F)F
Broken: H-C in C=CCC(OC)(OC)OC(F)(F)F 411.4, Cl-Cl in ClCl 242.0
Formed: H-Cl in Cl 431.1, C-Cl in C=CCC(OC)(OCCl)OC(F)(F)F 342.2
ΔH = 653.4 - 773.3 = -119.9 kJ/mol